Computed isomers of C8H7F2N3O2 (isolated molecules, 298.15 K, machine-learned potential, ±0.7 kcal/mol)

isomer: enthalpy above the lowest of these (kcal/mol)
Oc1nc2ncccc2n1COC(F)F: 0.0
C#Cc1cc([C@@](O)(NO)C(F)F)ncn1: 83.8
FC(F)[C@@]1(C#Cc2nnno2)CCCO1: 104.7